Computed conformers (gas phase, atoms numbered as in the SMILES, hydrogens last, machine-learned potential, ±0.1 kcal/mol)

O=S(=O)(c1nnns1)[C@@H]1OCN[C@@H]2N[C@@H](/C=N\c3nnn[nH]3)C[C@@H]21

conformer  shape                                                                                                                                           ΔE (kcal/mol)
1          O1-S2-C4-N5 63°; O1-S2-C9-O10 -175°; N14-C15-C16-N17 12°; C16-N17-C18-N19 76°; S2 on C9 equatorial; N14 on C13 equatorial; C23 on C24 axial     0.00
2          O1-S2-C4-N5 159°; O1-S2-C9-O10 71°; N14-C15-C16-N17 -88°; C16-N17-C18-N19 32°; S2 on C9 equatorial; N14 on C13 equatorial; C23 on C24 axial     0.47
3          O1-S2-C4-N5 50°; O1-S2-C9-O10 70°; N14-C15-C16-N17 -159°; C16-N17-C18-N19 -12°; S2 on C9 equatorial; N14 on C13 equatorial; C23 on C24 axial    1.26
4          O1-S2-C4-N5 173°; O1-S2-C9-O10 71°; N14-C15-C16-N17 40°; C16-N17-C18-N19 67°; S2 on C9 equatorial; N14 on C13 equatorial; C23 on C24 axial      1.83
5          O1-S2-C4-N5 61°; O1-S2-C9-O10 -174°; N14-C15-C16-N17 -154°; C16-N17-C18-N19 -20°; S2 on C9 equatorial; N14 on C13 equatorial; C23 on C24 axial  2.79

O=S(=O)(c1nnns1)[C@@H]1OCN[C@@H]2N[C@@H](/C=N\c3nnn[nH]3)C[C@H]21

conformer  shape                                                                                                                                                 ΔE (kcal/mol)
1          O1-S2-C4-N5 60°; O1-S2-C9-O10 -170°; N14-C15-C16-N17 -153°; C16-N17-C18-N19 -19°                                                                      0.00
2          O1-S2-C4-N5 -176°; O1-S2-C9-O10 -56°; N14-C15-C16-N17 -156°; C16-N17-C18-N19 -16°; S2 on C9 equatorial; N14 on C13 equatorial; C23 on C24 equatorial  2.80

O=S(=O)(c1nnns1)[C@@H]1OCN[C@@H]2N[C@H](/C=N\c3nnn[nH]3)C[C@H]21

conformer  shape                                                                                                                                                ΔE (kcal/mol)
1          O1-S2-C4-N5 58°; O1-S2-C9-O10 -169°; N14-C15-C16-N17 161°; C16-N17-C18-N19 13°; S2 on C9 equatorial; N14 on C13 equatorial; C23 on C24 equatorial    0.00
2          O1-S2-C4-N5 -178°; O1-S2-C9-O10 -62°; N14-C15-C16-N17 160°; C16-N17-C18-N19 14°; S2 on C9 equatorial; N14 on C13 equatorial; C23 on C24 equatorial   0.13
3          O1-S2-C4-N5 -165°; O1-S2-C9-O10 -168°; N14-C15-C16-N17 160°; C16-N17-C18-N19 14°; S2 on C9 equatorial; N14 on C13 equatorial; C23 on C24 equatorial  2.73
4          O1-S2-C4-N5 60°; O1-S2-C9-O10 -170°; N14-C15-C16-N17 159°; C16-N17-C18-N19 14°                                                                       3.91

O=S(=O)(c1nnon1)c1cccc2nncnc12

conformer  shape                                  ΔE (kcal/mol)
1          O1-S2-C4-N5 114°; O1-S2-C9-C10 -15°    0.00
2          O1-S2-C4-N5 -167°; O1-S2-C9-C10 -109°  5.01